# Vibrations (computed, isolated molecules, harmonic)

## N#Cn1nnc(O)n1, C2HN5O

Frequencies (harmonic, cm-1): 118, 163, 339, 393, 416, 464, 574, 592, 652, 763, 795, 979, 1102, 1191, 1201, 1288, 1402, 1467, 1655, 2323, 3817
Zero-point energy: 129.7 kJ/mol
Entropy at 298.15 K (vibrations below 60 cm^-1 counted as 60): 331.4 J/(mol K)
Rotational constants (GHz): 7.735, 1.453, 1.223

## N#Cn1nnc(OCCCO[C@]23CCCC[C@H]2CNCC3)n1, C14H22N6O2

Frequencies (harmonic, cm-1): 13, 18, 29, 45, 80, 94, 131, 138, 151, 160, 190, 205, 236, 248, 285, 313, 325, 332, 345, 351, 377, 422, 437, 446, 466, 473, 478, 507, 549, 574, 606, 650, 653, 658, 716, 760, 767, 791, 804, 821, 844, 856, 886, 905, 914, 926, 945, 971, 976, 985, 987, 1007, 1026, 1030, 1060, 1076, 1084, 1101, 1116, 1125, 1142, 1146, 1155, 1169, 1193, 1194, 1195, 1224, 1242, 1248, 1261, 1266, 1270, 1296, 1316, 1323, 1334, 1350, 1354, 1366, 1375, 1380, 1385, 1390, 1394, 1394, 1396, 1413, 1416, 1430, 1434, 1472, 1481, 1486, 1487, 1492, 1496, 1498, 1502, 1511, 1513, 1528, 1620, 2319, 3009, 3013, 3013, 3020, 3023, 3032, 3038, 3041, 3047, 3054, 3067, 3068, 3075, 3077, 3078, 3082, 3085, 3095, 3095, 3106, 3144, 3514
Zero-point energy: 981.5 kJ/mol
Entropy at 298.15 K (vibrations below 60 cm^-1 counted as 60): 598.2 J/(mol K)
Rotational constants (GHz): 0.485, 0.173, 0.143